**Proton affinities (calculated, isolated molecules, 298.15 K, from a machine-learned potential, ±2 kJ/mol)**

C#Cc1cccc2ccc(CN)cc12:

ion formed,atom,proton affinity (kJ/mol)
C#Cc1cccc2ccc(C[NH3+])cc12,N,928

C#Cc1cccc2ccc(N)cc12:

ion formed,atom,proton affinity (kJ/mol)
C#Cc1cccc2ccc([NH3+])cc12,N,887

C#Cc1cccc2ccc(NC(C)=O)cc12:

ion formed,atom,proton affinity (kJ/mol)
C#Cc1cccc2ccc(NC(C)=[OH+])cc12,O,907

C#Cc1cccc2ccc(O)cc12:

ion formed,atom,proton affinity (kJ/mol)
C#Cc1cccc2ccc([OH2+])cc12,O,751

C#Cc1cccc2ccc(OC)cc12:

ion formed,atom,proton affinity (kJ/mol)
C#Cc1cccc2ccc([OH+]C)cc12,O,788

C#Cc1cccc2ccc(S(C)(=O)=O)cc12:

ion formed,atom,proton affinity (kJ/mol)
C#Cc1cccc2ccc(S(C)(=O)=[OH+])cc12,O,841

C#Cc1cccc2ccc(S)cc12:

ion formed,atom,proton affinity (kJ/mol)
C#Cc1cccc2ccc([SH2+])cc12,S,800

C#Cc1cccc2ccc(SC)cc12:

ion formed,atom,proton affinity (kJ/mol)
C#Cc1cccc2ccc([SH+]C)cc12,S,845